Conformers, calculated (gas phase, atoms numbered as in the SMILES, hydrogens last, ±0.1 kcal/mol):

O=CCNC(=O)OCC=O

conformer: shape | energy above the lowest (kcal/mol)
1: O1-C2-C3-N4 0°; C2-C3-N4-C5 177°; C3-N4-C5-O6 1°; N4-C5-O7-C8 -178°; C5-O7-C8-C9 -68° | 0.00
2: O1-C2-C3-N4 -4°; C2-C3-N4-C5 -89°; C3-N4-C5-O6 -15°; N4-C5-O7-C8 173°; C5-O7-C8-C9 -75° | 1.17
3: O1-C2-C3-N4 1°; C2-C3-N4-C5 -167°; C3-N4-C5-O6 169°; N4-C5-O7-C8 171°; C5-O7-C8-C9 -76° | 1.32
4: O1-C2-C3-N4 155°; C2-C3-N4-C5 77°; C3-N4-C5-O6 10°; N4-C5-O7-C8 169°; C5-O7-C8-C9 -72° | 1.50

O=CCNC(=O)OCCl

1: O1-C2-C3-N4 0°; C2-C3-N4-C5 -176°; C3-N4-C5-O6 177°; N4-C5-O7-C8 174°; C5-O7-C8-Cl9 -86° | 0.00
2: O1-C2-C3-N4 0°; C2-C3-N4-C5 -179°; C3-N4-C5-O6 0°; N4-C5-O7-C8 180°; C5-O7-C8-Cl9 179° | 0.49
3: O1-C2-C3-N4 -3°; C2-C3-N4-C5 -90°; C3-N4-C5-O6 -16°; N4-C5-O7-C8 179°; C5-O7-C8-Cl9 -180° | 1.51
4: O1-C2-C3-N4 0°; C2-C3-N4-C5 179°; C3-N4-C5-O6 -179°; N4-C5-O7-C8 -180°; C5-O7-C8-Cl9 180° | 1.70
5: O1-C2-C3-N4 -157°; C2-C3-N4-C5 -82°; C3-N4-C5-O6 -1°; N4-C5-O7-C8 -180°; C5-O7-C8-Cl9 -179° | 2.60

O=CCNC(=O)OCS

1: O1-C2-C3-N4 0°; C2-C3-N4-C5 178°; C3-N4-C5-O6 1°; N4-C5-O7-C8 177°; C5-O7-C8-S9 -77° | 0.00
2: O1-C2-C3-N4 -3°; C2-C3-N4-C5 -89°; C3-N4-C5-O6 -15°; N4-C5-O7-C8 -180°; C5-O7-C8-S9 78° | 1.29
3: O1-C2-C3-N4 1°; C2-C3-N4-C5 -178°; C3-N4-C5-O6 178°; N4-C5-O7-C8 177°; C5-O7-C8-S9 -77° | 1.42
4: O1-C2-C3-N4 161°; C2-C3-N4-C5 79°; C3-N4-C5-O6 1°; N4-C5-O7-C8 -177°; C5-O7-C8-S9 77° | 2.06
5: O1-C2-C3-N4 0°; C2-C3-N4-C5 -177°; C3-N4-C5-O6 -1°; N4-C5-O7-C8 -179°; C5-O7-C8-S9 -175° | 2.58

O=CCOC(=O)NCCl

1: O1-C2-C3-O4 0°; C2-C3-O4-C5 -75°; C3-O4-C5-O6 -9°; O4-C5-N7-C8 167°; C5-N7-C8-Cl9 -86° | 0.00
2: O1-C2-C3-O4 0°; C2-C3-O4-C5 -77°; C3-O4-C5-O6 -8°; O4-C5-N7-C8 10°; C5-N7-C8-Cl9 80° | 1.12
3: O1-C2-C3-O4 178°; C2-C3-O4-C5 -69°; C3-O4-C5-O6 -1°; O4-C5-N7-C8 -17°; C5-N7-C8-Cl9 -75° | 1.24
4: O1-C2-C3-O4 -179°; C2-C3-O4-C5 70°; C3-O4-C5-O6 -3°; O4-C5-N7-C8 -18°; C5-N7-C8-Cl9 -77° | 1.40
5: O1-C2-C3-O4 165°; C2-C3-O4-C5 165°; C3-O4-C5-O6 0°; O4-C5-N7-C8 16°; C5-N7-C8-Cl9 75° | 2.26